Calculated acidities (isolated molecules, 298.15 K, from a machine-learned potential, ±0.4 kcal/mol)

OC=CC1CC1

| ion formed | atom | deprotonation enthalpy (kcal/mol) |
| --- | --- | --- |
| [O-]C=CC1CC1 | O | 356.2 |

OC=CC1CO1

| ion formed | atom | deprotonation enthalpy (kcal/mol) |
| --- | --- | --- |
| [O-]C=CC1CO1 | O | 350.6 |

OC=CCCO

| ion formed | atom | deprotonation enthalpy (kcal/mol) |
| --- | --- | --- |
| [O-]C=CCCO | O | 345.3 |

OC=CCF

| ion formed | atom | deprotonation enthalpy (kcal/mol) |
| --- | --- | --- |
| [O-]C=CCF | O | 345.5 |

OC=CCO

| ion formed | atom | deprotonation enthalpy (kcal/mol) |
| --- | --- | --- |
| [O-]C=CCO | O | 348.2 |

OC=Cc1cccs1

| ion formed | atom | deprotonation enthalpy (kcal/mol) |
| --- | --- | --- |
| [O-]C=Cc1cccs1 | O | 341.0 |

OCC=CC(F)(F)F

| ion formed | atom | deprotonation enthalpy (kcal/mol) |
| --- | --- | --- |
| [O-]CC=CC(F)(F)F | O | 362.0 |

OCC=COC(F)(F)F

| ion formed | atom | deprotonation enthalpy (kcal/mol) |
| --- | --- | --- |
| [O-]CC=COC(F)(F)F | O | 364.8 |